A relaxed molecule, calculated positions (Å). Atoms in the order of the SMILES, hydrogens last

O=[N+]([O-])c1ccc([C@H]2C[C@H]2C2CCC2)cc1

Bonds of each atom but hydrogen, with their lengths:
O1: N2 1.223
N2: O1 1.223, O3 1.223, C4 1.466
O3: N2 1.223
C4: N2 1.466, C5 1.389, C16 1.385
C5: C4 1.389, C6 1.385, H17 1.078
C6: C5 1.385, C7 1.400, H18 1.082
C7: C6 1.400, C8 1.488, C15 1.394
C8: C7 1.488, C9 1.502, C10 1.515, H19 1.083
C9: C8 1.502, C10 1.503, H20 1.080, H21 1.080
C10: C8 1.515, C9 1.503, C11 1.496, H22 1.082
C11: C10 1.496, C12 1.546, C14 1.546, H23 1.093
C12: C11 1.546, C13 1.544, H24 1.091, H25 1.088
C13: C12 1.544, C14 1.545, H26 1.088, H27 1.089
C14: C11 1.546, C13 1.545, H28 1.088, H29 1.091
C15: C7 1.394, C16 1.389, H30 1.081
C16: C4 1.385, C15 1.389, H31 1.077

Double bond: O1=N2
Aromatic bonds: C4:C5, C4:C16, C5:C6, C6:C7, C7:C15, C15:C16

Angles: O1–N2–O3 125°, O1–N2–C4 118°, O3–N2–C4 118°, N2–C4–C5 119°, N2–C4–C16 119°, C5–C4–C16 122°, C4–C5–C6 118°, C5–C6–C7 121°, C6–C7–C8 119°, C6–C7–C15 119°, C8–C7–C15 122°, C7–C8–C9 122°, C7–C8–C10 120°, C9–C8–C10 60°, C8–C9–C10 61°, C8–C10–C9 60°, C8–C10–C11 120°, C9–C10–C11 120°, C10–C11–C12 119°, C10–C11–C14 119°, C12–C11–C14 88°, C11–C12–C13 88°, C12–C13–C14 88°, C11–C14–C13 88°, C7–C15–C16 121°, C4–C16–C15 119°

31
O=[N+]([O-])c1ccc([C@H]2C[C@H]2C2CCC2)cc1
O -1.785 -2.590 -4.328
N -1.232 -1.506 -4.205
O -0.645 -0.918 -5.102
C -1.277 -0.865 -2.887
C -0.676 0.376 -2.723
C -0.722 0.969 -1.472
C -1.357 0.341 -0.394
C -1.383 1.023 0.928
C -1.445 0.252 2.216
C -0.175 0.964 1.841
C 1.032 0.172 1.447
C 2.182 0.878 0.693
C 3.175 0.010 1.496
C 2.057 -0.214 2.538
C -1.956 -0.901 -0.602
C -1.921 -1.515 -1.847
H -0.186 0.846 -3.560
H -0.253 1.932 -1.319
H -1.902 1.973 0.920
H -1.425 -0.826 2.155
H -2.050 0.650 3.017
H 0.042 1.877 2.380
H 0.731 -0.723 0.896
H 2.246 1.925 0.994
H 2.199 0.815 -0.393
H 4.101 0.471 1.832
H 3.409 -0.911 0.965
H 1.967 -1.193 3.003
H 2.090 0.550 3.316
H -2.463 -1.392 0.217
H -2.382 -2.473 -2.022